## Conformers (calculated, gas phase, atoms numbered as in the SMILES, hydrogens last, ±0.4 kJ/mol)

### CC(=O)NC/C=C\c1ccc([N+](=O)[O-])cc1

| conformer | shape | energy above the lowest (kJ/mol) |
| --- | --- | --- |
| 1 | C1-C2-N4-C5 179°; C2-N4-C5-C6 -87°; N4-C5-C6-C7 131°; C6-C7-C8-C9 135°; C10-C11-N12-O13 -179° | 0.0 |
| 2 | C1-C2-N4-C5 -176°; C2-N4-C5-C6 131°; N4-C5-C6-C7 -42°; C6-C7-C8-C9 -35°; C10-C11-N12-O13 180° | 2.2 |
| 3 | C1-C2-N4-C5 179°; C2-N4-C5-C6 -83°; N4-C5-C6-C7 -137°; C6-C7-C8-C9 141°; C10-C11-N12-O13 179° | 2.6 |
| 4 | C1-C2-N4-C5 179°; C2-N4-C5-C6 -131°; N4-C5-C6-C7 40°; C6-C7-C8-C9 -145°; C10-C11-N12-O13 0° | 3.0 |

### CC(=O)NC/C=C/c1cccs1

| conformer | shape | energy above the lowest (kJ/mol) |
| --- | --- | --- |
| 1 | C1-C2-N4-C5 -179°; C2-N4-C5-C6 123°; N4-C5-C6-C7 118°; C6-C7-C8-C9 180° | 0.0 |
| 2 | C1-C2-N4-C5 -174°; C2-N4-C5-C6 108°; N4-C5-C6-C7 120°; C6-C7-C8-C9 179° | 0.1 |
| 3 | C1-C2-N4-C5 174°; C2-N4-C5-C6 -90°; N4-C5-C6-C7 -119°; C6-C7-C8-C9 180° | 0.2 |
| 4 | C1-C2-N4-C5 -178°; C2-N4-C5-C6 -109°; N4-C5-C6-C7 9°; C6-C7-C8-C9 -180° | 2.5 |
| 5 | C1-C2-N4-C5 -173°; C2-N4-C5-C6 90°; N4-C5-C6-C7 121°; C6-C7-C8-C9 -8° | 4.3 |